Enthalpies of homolysis of CN(C)c1ccno1 (calculated, gas phase, 298.15 K, from a machine-learned potential, ±1.9 kJ/mol)

bond: radicals formed, enthalpy of homolysis (kJ/mol)
- C-N: [CH3] (methyl radical) + C[N]c1ccno1, 287
- C-N: C[N]C + [c]1ccno1, 442
- C-H: [CH2]N(C)c1ccno1 + [H] (hydrogen atom), 387
- C-H: CN(C)c1[c]cno1 + [H] (hydrogen atom), 508
- C-H: CN(C)c1c[c]no1 + [H] (hydrogen atom), 484